Calculated positions (nm), a relaxed molecule. Atoms in the order of the SMILES, hydrogens last

Positions:
C1 -0.2386 0.1442 0.0859
C2 -0.1777 0.1191 0.2215
O3 -0.2438 0.0748 0.3133
C4 -0.0368 0.1619 0.2458
C5 0.0711 0.1291 0.1733
C6 0.0764 0.0373 0.0588
C7 0.1656 0.0621 -0.0459
C8 0.1713 -0.0220 -0.1560
C9 0.0898 -0.1351 -0.1643
C10 0.0992 -0.2279 -0.2820
C11 0.0030 -0.1614 -0.0585
C12 -0.0035 -0.0771 0.0517
H13 -0.2737 0.2476 0.0852
H14 -0.1667 0.1328 0.0053
H15 -0.3240 0.0786 0.0712
H16 -0.0240 0.2225 0.3346
H17 0.1661 0.1719 0.2032
H18 0.2297 0.1491 -0.0414
H19 0.2401 0.0000 -0.2366
H20 0.1124 -0.1724 -0.3748
H21 0.1844 -0.2952 -0.2715
H22 0.0095 -0.2890 -0.2910
H23 -0.0599 -0.2494 -0.0619
H24 -0.0697 -0.1014 0.1338

SMILES: CC(=O)/C=C\c1ccc(C)cc1